Bond dissociation enthalpies (calculated, gas phase, 298.15 K, ±0.5 kcal/mol)

C=CC(COC)S(C)=O

bond	radicals formed	bond dissociation enthalpy (kcal/mol)
C-H	[CH]=CC(COC)S(C)=O + [H]	111.2
C-H	C=[C]C(COC)S(C)=O + [H]	108.4
C-H	[CH2]S(=O)C(C=C)COC + [H]	101.6
C-C	[CH]=C + COC[CH]S(C)=O	101.2
C-H	[CH2]OCC(C=C)S(C)=O + [H]	96.9
C-H	C=CC([CH]OC)S(C)=O + [H]	93.4
C-H	C=C[C](COC)S(C)=O + [H]	85.8
C-O	[CH2]C(C=C)S(C)=O + C[O]	84.9
C-O	C=CC(C[O])S(C)=O + [CH3]	84.5
C-C	C=C[CH]S(C)=O + [CH2]OC	72.7
C-S	C=CC(COC)[S]=O + [CH3]	54.9
C-S	C=C[CH]COC + C[S]=O	41.2

C=CC(Cc1ccccc1)S(C)=O

bond	radicals formed	bond dissociation enthalpy (kcal/mol)
C-H	C=CC(Cc1cc[c]cc1)S(C)=O + [H]	112.8
C-H	C=CC(Cc1c[c]ccc1)S(C)=O + [H]	112.6
C-H	C=CC(Cc1[c]cccc1)S(C)=O + [H]	112.3
C-H	[CH]=CC(Cc1ccccc1)S(C)=O + [H]	111.2
C-H	C=[C]C(Cc1ccccc1)S(C)=O + [H]	107.8
C-C	[CH2]C(C=C)S(C)=O + [c]1ccccc1	102.6
C-H	[CH2]S(=O)C(C=C)Cc1ccccc1 + [H]	101.0
C-C	[CH]=C + CS(=O)[CH]Cc1ccccc1	99.1
C-H	C=CC([CH]c1ccccc1)S(C)=O + [H]	88.1
C-H	C=C[C](Cc1ccccc1)S(C)=O + [H]	85.3
C-C	C=C[CH]S(C)=O + [CH2]c1ccccc1	64.3
C-S	C=CC(Cc1ccccc1)[S]=O + [CH3]	55.0
C-S	C=C[CH]Cc1ccccc1 + C[S]=O	41.1